## Calculated electron affinities of radicals (isolated molecules, 298.15 K, from a machine-learned potential, ±2 kJ/mol)

radical	anion	electron affinity (kJ/mol)
[NH]CC1CCCCC1	[NH-]CC1CCCCC1	73
O=C(O)[C]1CCCCC1	O=C(O)[C-]1CCCCC1	149
O=C[C]1CCCCC1	O=C[C-]1CCCCC1	153
[O]C1CCCCC1	[O-]C1CCCCC1	186
[O]CC1CCC(S)CC1	[O-]CC1CCC(S)CC1	202
OCC1CCC([S])CC1	OCC1CCC([S-])CC1	214
[O]C(=O)C1CCCCC1	O=C([O-])C1CCCCC1	327